Conformers of Oc1c[nH]cc1/N=N/c1nnc2c(n1)[C@H]1CCNC[C@@H]21, computed (gas phase, atoms numbered as in the SMILES, hydrogens last, machine-learned potential, ±0.1 kcal/mol):

{"conformer": "1", "shape": "H21-O1-C2-C3 179°; C5-C6-N7-N8 -180°; N7-N8-C9-N10 -155°; hydrogen bond O1-H···N8 1.94 Å", "delta_e_kcal_per_mol": 0.00}
{"conformer": "2", "shape": "H21-O1-C2-C3 -179°; C5-C6-N7-N8 -179°; N7-N8-C9-N10 -37°; hydrogen bond O1-H···N8 1.95 Å", "delta_e_kcal_per_mol": 0.18}
{"conformer": "3", "shape": "H21-O1-C2-C3 -179°; C5-C6-N7-N8 -180°; N7-N8-C9-N10 -38°; hydrogen bond O1-H···N8 1.94 Å", "delta_e_kcal_per_mol": 0.19}
{"conformer": "4", "shape": "H21-O1-C2-C3 -180°; C5-C6-N7-N8 -180°; N7-N8-C9-N10 172°; hydrogen bond O1-H···N8 1.93 Å", "delta_e_kcal_per_mol": 1.07}